**Electron affinities of radicals, calculated (isolated molecules, 298.15 K, from a machine-learned potential, ±1.8 kJ/mol)**

| radical | anion | electron affinity (kJ/mol) |
| --- | --- | --- |
| C#CCPCC[O] | C#CCPCC[O-] | 223 |
| [C]#CCPCCO | [C-]#CCPCCO | 332 |